**Calculated torsional energies (isolated molecules, the rest relaxed at each angle, atoms numbered as in the SMILES, hydrogens last, ±0.1 kcal/mol)**

**O=Cc1cc[nH]c(=O)c1**

O1-C2-C3-C4 angle (degrees)  energy (kcal/mol)
0                            0.0
60                           5.2
120                          5.7
180                          2.2
240                          5.7
300                          5.2

**O=C=NCc1cccs1**

N3-C4-C5-C6 angle (degrees)  energy (kcal/mol)
0                            0.0
60                           0.8
120                          0.0
180                          0.4
240                          0.0
300                          0.8

**C[S@@](=O)c1cc[nH]n1**

C1-S2-C4-C5 angle (degrees)  energy (kcal/mol)
0                            3.6
60                           4.1
120                          2.7
180                          1.5
240                          0.0
300                          1.4

**NCCF**

N1-C2-C3-F4 angle (degrees)  energy (kcal/mol)
0                            7.5
60                           0.0
120                          3.9
180                          1.2
240                          3.9
300                          0.0